Enthalpies of homolysis (computed, gas phase, 298.15 K, from a machine-learned potential, ±2 kJ/mol):

**C[N+](C)([O-])CCc1cccs1**

{"bond": "C-C", "radicals_formed": "[CH2][N+](C)(C)[O-] + [CH2]c1cccs1", "enthalpy_of_homolysis_kj_per_mol": 318.5}
{"bond": "C-H", "radicals_formed": "C[N+](C)([O-])C[CH]c1cccs1 + hydrogen atom ([H])", "enthalpy_of_homolysis_kj_per_mol": 352.2}
{"bond": "C-H", "radicals_formed": "C[N+](C)([O-])[CH]Cc1cccs1 + hydrogen atom ([H])", "enthalpy_of_homolysis_kj_per_mol": 418.8}
{"bond": "C-H", "radicals_formed": "[CH2][N+](C)([O-])CCc1cccs1 + hydrogen atom ([H])", "enthalpy_of_homolysis_kj_per_mol": 426.2}
{"bond": "C-C", "radicals_formed": "[CH2]C[N+](C)(C)[O-] + [c]1cccs1", "enthalpy_of_homolysis_kj_per_mol": 451.6}
{"bond": "C-H", "radicals_formed": "C[N+](C)([O-])CCc1c[c]cs1 + hydrogen atom ([H])", "enthalpy_of_homolysis_kj_per_mol": 482.6}
{"bond": "C-H", "radicals_formed": "C[N+](C)([O-])CCc1[c]ccs1 + hydrogen atom ([H])", "enthalpy_of_homolysis_kj_per_mol": 483.5}
{"bond": "C-H", "radicals_formed": "C[N+](C)([O-])CCc1cc[c]s1 + hydrogen atom ([H])", "enthalpy_of_homolysis_kj_per_mol": 492.0}

**COc1cc(C#N)no1**

{"bond": "C-O", "radicals_formed": "methyl radical ([CH3]) + N#Cc1cc([O])on1", "enthalpy_of_homolysis_kj_per_mol": 245.9}
{"bond": "C-H", "radicals_formed": "[CH2]Oc1cc(C#N)no1 + hydrogen atom ([H])", "enthalpy_of_homolysis_kj_per_mol": 419.9}
{"bond": "C-O", "radicals_formed": "methoxy radical (C[O]) + N#Cc1c[c]on1", "enthalpy_of_homolysis_kj_per_mol": 463.5}
{"bond": "C-H", "radicals_formed": "COc1[c]c(C#N)no1 + hydrogen atom ([H])", "enthalpy_of_homolysis_kj_per_mol": 515.8}
{"bond": "C-C", "radicals_formed": "COc1c[c]no1 + [C]#N", "enthalpy_of_homolysis_kj_per_mol": 553.6}

**NC12CNCCC1(C(Cl)Oc1ncno1)O2**

{"bond": "C-O", "radicals_formed": "NC12CNCCC1([CH]Cl)O2 + [O]c1ncno1", "enthalpy_of_homolysis_kj_per_mol": 270.3}
{"bond": "C-Cl", "radicals_formed": "NC12CNCCC1([CH]Oc1ncno1)O2 + chlorine atom ([Cl])", "enthalpy_of_homolysis_kj_per_mol": 333.5}
{"bond": "C-H", "radicals_formed": "NC12[CH]NCCC1(C(Cl)Oc1ncno1)O2 + hydrogen atom ([H])", "enthalpy_of_homolysis_kj_per_mol": 370.2}
{"bond": "C-C", "radicals_formed": "NC12CNCC[C]1O2 + Cl[CH]Oc1ncno1", "enthalpy_of_homolysis_kj_per_mol": 388.5}
{"bond": "C-H", "radicals_formed": "NC12CN[CH]CC1(C(Cl)Oc1ncno1)O2 + hydrogen atom ([H])", "enthalpy_of_homolysis_kj_per_mol": 399.3}
{"bond": "C-N", "radicals_formed": "amino radical ([NH2]) + ClC(Oc1ncno1)C12CCNC[C]1O2", "enthalpy_of_homolysis_kj_per_mol": 401.7}
{"bond": "N-H", "radicals_formed": "NC12C[N]CCC1(C(Cl)Oc1ncno1)O2 + hydrogen atom ([H])", "enthalpy_of_homolysis_kj_per_mol": 406.5}
{"bond": "C-H", "radicals_formed": "NC12CNC[CH]C1(C(Cl)Oc1ncno1)O2 + hydrogen atom ([H])", "enthalpy_of_homolysis_kj_per_mol": 411.1}
{"bond": "C-H", "radicals_formed": "NC12CNCCC1([C](Cl)Oc1ncno1)O2 + hydrogen atom ([H])", "enthalpy_of_homolysis_kj_per_mol": 415.1}
{"bond": "N-H", "radicals_formed": "[NH]C12CNCCC1(C(Cl)Oc1ncno1)O2 + hydrogen atom ([H])", "enthalpy_of_homolysis_kj_per_mol": 416.9}
{"bond": "C-O", "radicals_formed": "NC12CNCCC1(C([O])Cl)O2 + [c]1ncno1", "enthalpy_of_homolysis_kj_per_mol": 460.5}
{"bond": "C-H", "radicals_formed": "NC12CNCCC1(C(Cl)Oc1n[c]no1)O2 + hydrogen atom ([H])", "enthalpy_of_homolysis_kj_per_mol": 497.4}

**C#CC(C=C)OC=CCCl**

{"bond": "C-O", "radicals_formed": "C#C[CH]C=C + [O]C=CCCl", "enthalpy_of_homolysis_kj_per_mol": 167.1}
{"bond": "C-Cl", "radicals_formed": "C#CC(C=C)OC=C[CH2] + chlorine atom ([Cl])", "enthalpy_of_homolysis_kj_per_mol": 288.1}
{"bond": "C-H", "radicals_formed": "C#C[C](C=C)OC=CCCl + hydrogen atom ([H])", "enthalpy_of_homolysis_kj_per_mol": 312.5}
{"bond": "C-H", "radicals_formed": "C#CC(C=C)OC=C[CH]Cl + hydrogen atom ([H])", "enthalpy_of_homolysis_kj_per_mol": 354.1}
{"bond": "C-C", "radicals_formed": "C#C[CH]OC=CCCl + vinyl radical ([CH]=C)", "enthalpy_of_homolysis_kj_per_mol": 362.4}
{"bond": "C-C", "radicals_formed": "[CH]=COC(C#C)C=C + [CH2]Cl", "enthalpy_of_homolysis_kj_per_mol": 420.2}
{"bond": "C-O", "radicals_formed": "C#CC([O])C=C + [CH]=CCCl", "enthalpy_of_homolysis_kj_per_mol": 427.2}
{"bond": "C-C", "radicals_formed": "[C]#C + C=C[CH]OC=CCCl", "enthalpy_of_homolysis_kj_per_mol": 439.7}
{"bond": "C-H", "radicals_formed": "C#CC(C=C)O[C]=CCCl + hydrogen atom ([H])", "enthalpy_of_homolysis_kj_per_mol": 461.4}
{"bond": "C-H", "radicals_formed": "C#CC([C]=C)OC=CCCl + hydrogen atom ([H])", "enthalpy_of_homolysis_kj_per_mol": 461.6}
{"bond": "C-H", "radicals_formed": "C#CC(C=C)OC=[C]CCl + hydrogen atom ([H])", "enthalpy_of_homolysis_kj_per_mol": 463.3}
{"bond": "C-H", "radicals_formed": "[CH]=CC(C#C)OC=CCCl + hydrogen atom ([H])", "enthalpy_of_homolysis_kj_per_mol": 467.9}
{"bond": "C-H", "radicals_formed": "[C]#CC(C=C)OC=CCCl + hydrogen atom ([H])", "enthalpy_of_homolysis_kj_per_mol": 558.8}